Calculated enthalpies of homolysis (gas phase, 298.15 K, some bonds left out, ±0.6 kcal/mol)

**CSC(NC(=O)c1ccccc1)C(C)=O**

| bond | radicals formed | enthalpy of homolysis (kcal/mol) |
| --- | --- | --- |
| C-S | C[S] + CC(=O)[CH]NC(=O)c1ccccc1 | 54.7 |
| C-S | [CH3] + CC(=O)C([S])NC(=O)c1ccccc1 | 75.2 |
| C-C | CS[CH]NC(=O)c1ccccc1 + C[C]=O | 75.8 |
| C-N | CS[CH]C(C)=O + [NH]C(=O)c1ccccc1 | 81.1 |
| C-H | CS[C](NC(=O)c1ccccc1)C(C)=O + [H] | 85.7 |
| C-C | CSC([C]=O)NC(=O)c1ccccc1 + [CH3] | 88.6 |
| C-H | [CH2]C(=O)C(NC(=O)c1ccccc1)SC + [H] | 95.8 |
| C-N | CSC([NH])C(C)=O + O=[C]c1ccccc1 | 96.3 |
| C-H | [CH2]SC(NC(=O)c1ccccc1)C(C)=O + [H] | 97.5 |
| C-C | CSC(N[C]=O)C(C)=O + [c]1ccccc1 | 102.2 |
| N-H | CSC([N]C(=O)c1ccccc1)C(C)=O + [H] | 108.6 |
| C-H | CSC(NC(=O)c1[c]cccc1)C(C)=O + [H] | 111.0 |
| C-H | CSC(NC(=O)c1cc[c]cc1)C(C)=O + [H] | 112.9 |
| C-H | CSC(NC(=O)c1c[c]ccc1)C(C)=O + [H] | 112.9 |

**C#CCC(=O)Nc1cccc(CN)c1**

| bond | radicals formed | enthalpy of homolysis (kcal/mol) |
| --- | --- | --- |
| C-N | C#CCC(=O)Nc1cccc([CH2])c1 + [NH2] | 73.6 |
| C-C | C#C[CH2] + NCc1cccc(N[C]=O)c1 | 76.9 |
| C-H | C#CCC(=O)Nc1cccc([CH]N)c1 + [H] | 80.4 |
| C-H | C#C[CH]C(=O)Nc1cccc(CN)c1 + [H] | 86.4 |
| C-N | C#CC[C]=O + [NH]c1cccc(CN)c1 | 86.7 |
| C-C | C#CCC(=O)Nc1c[c]ccc1 + [CH2]N | 95.6 |
| N-H | C#CCC(=O)[N]c1cccc(CN)c1 + [H] | 99.2 |
| N-H | C#CCC(=O)Nc1cccc(C[NH])c1 + [H] | 99.8 |
| C-H | C#CCC(=O)Nc1c[c]cc(CN)c1 + [H] | 112.6 |
| C-H | C#CCC(=O)Nc1[c]c(CN)ccc1 + [H] | 112.9 |
| C-H | C#CCC(=O)Nc1cc[c]c(CN)c1 + [H] | 113.2 |
| C-N | C#CCC([NH])=O + NCc1c[c]ccc1 | 113.4 |
| C-H | C#CCC(=O)Nc1[c]ccc(CN)c1 + [H] | 113.7 |
| C-C | [C]#C + [CH2]C(=O)Nc1cccc(CN)c1 | 121.8 |
| C-H | [C]#CCC(=O)Nc1cccc(CN)c1 + [H] | 133.6 |

**CCC1CC1C=COc1ccccc1**

| bond | radicals formed | enthalpy of homolysis (kcal/mol) |
| --- | --- | --- |
| C-O | CCC1CC1C=C[O] + [c]1ccccc1 | 74.5 |
| C-O | [CH]=CC1CC1CC + [O]c1ccccc1 | 80.7 |
| C-C | [CH3] + [CH2]C1CC1C=COc1ccccc1 | 87.7 |
| C-H | CCC1C[C]1C=COc1ccccc1 + [H] | 94.9 |
| C-H | C[CH]C1CC1C=COc1ccccc1 + [H] | 97.4 |
| C-C | [CH2]C + [CH]1CC1C=COc1ccccc1 | 98.8 |
| C-H | [CH2]CC1CC1C=COc1ccccc1 + [H] | 102.4 |
| C-H | CC[C]1CC1C=COc1ccccc1 + [H] | 106.0 |
| C-H | CCC1[CH]C1C=COc1ccccc1 + [H] | 108.9 |
| C-H | CCC1CC1C=[C]Oc1ccccc1 + [H] | 110.0 |
| C-H | CCC1CC1[C]=COc1ccccc1 + [H] | 110.5 |
| C-H | CCC1CC1C=COc1c[c]ccc1 + [H] | 113.3 |
| C-H | CCC1CC1C=COc1[c]cccc1 + [H] | 114.0 |
| C-C | CCC1[CH]C1 + [CH]=COc1ccccc1 | 114.2 |
| C-H | CCC1CC1C=COc1cc[c]cc1 + [H] | 114.5 |

**CC#CCNC(=O)CCN**

| bond | radicals formed | enthalpy of homolysis (kcal/mol) |
| --- | --- | --- |
| C-C | [CH2]C(=O)NCC#CC + [CH2]N | 81.1 |
| C-H | CC#C[CH]NC(=O)CCN + [H] | 81.4 |
| C-N | [CH2]C#CC + [NH]C(=O)CCN | 83.4 |
| C-N | [CH2]CC(=O)NCC#CC + [NH2] | 87.5 |
| C-C | CC#CCN[C]=O + [CH2]CN | 90.2 |
| C-H | [CH2]C#CCNC(=O)CCN + [H] | 91.0 |
| C-H | CC#CCNC(=O)C[CH]N + [H] | 92.2 |
| C-H | CC#CCNC(=O)[CH]CN + [H] | 96.1 |
| C-N | CC#CC[NH] + NCC[C]=O | 97.9 |
| N-H | CC#CCNC(=O)CC[NH] + [H] | 100.5 |
| N-H | CC#CC[N]C(=O)CCN + [H] | 109.0 |
| C-C | [C]#CC + [CH2]NC(=O)CCN | 115.0 |
| C-C | [CH3] + [C]#CCNC(=O)CCN | 125.5 |

**C#CCC(=O)NCc1ccccc1**

| bond | radicals formed | enthalpy of homolysis (kcal/mol) |
| --- | --- | --- |
| C-C | C#C[CH2] + O=[C]NCc1ccccc1 | 77.5 |
| C-H | C#CCC(=O)N[CH]c1ccccc1 + [H] | 82.2 |
| C-N | C#CCC([NH])=O + [CH2]c1ccccc1 | 86.5 |
| C-H | C#C[CH]C(=O)NCc1ccccc1 + [H] | 86.8 |
| C-C | C#CCC(=O)N[CH2] + [c]1ccccc1 | 96.1 |
| C-N | C#CC[C]=O + [NH]Cc1ccccc1 | 100.3 |
| N-H | C#CCC(=O)[N]Cc1ccccc1 + [H] | 109.8 |
| C-H | C#CCC(=O)NCc1[c]cccc1 + [H] | 112.4 |
| C-H | C#CCC(=O)NCc1c[c]ccc1 + [H] | 112.6 |
| C-H | C#CCC(=O)NCc1cc[c]cc1 + [H] | 112.8 |
| C-C | [C]#C + [CH2]C(=O)NCc1ccccc1 | 122.2 |
| C-H | [C]#CCC(=O)NCc1ccccc1 + [H] | 133.5 |

**COC(=O)CN(C)C(=O)CBr**

| bond | radicals formed | enthalpy of homolysis (kcal/mol) |
| --- | --- | --- |
| C-Br | [CH2]C(=O)N(C)CC(=O)OC + [Br] | 65.3 |
| C-C | COC(=O)CN(C)[C]=O + [CH2]Br | 84.2 |
| C-N | [CH2]C(=O)OC + C[N]C(=O)CBr | 85.6 |
| C-C | CO[C]=O + [CH2]N(C)C(=O)CBr | 85.7 |
| C-H | COC(=O)[CH]N(C)C(=O)CBr + [H] | 89.4 |
| C-N | COC(=O)C[N]C(=O)CBr + [CH3] | 91.1 |
| C-N | C[N]CC(=O)OC + O=[C]CBr | 92.8 |
| C-H | [CH2]N(CC(=O)OC)C(=O)CBr + [H] | 94.0 |
| C-H | COC(=O)CN(C)C(=O)[CH]Br + [H] | 95.4 |
| C-H | [CH2]OC(=O)CN(C)C(=O)CBr + [H] | 99.9 |
| C-O | C[O] + CN(C[C]=O)C(=O)CBr | 100.8 |

**O=P(O)(O)Oc1cccc(C2CC2)c1**

| bond | radicals formed | enthalpy of homolysis (kcal/mol) |
| --- | --- | --- |
| O-P | O=[P](O)O + [O]c1cccc(C2CC2)c1 | 91.3 |
| C-H | O=P(O)(O)Oc1cccc([C]2CC2)c1 + [H] | 97.8 |
| C-O | [O]P(=O)(O)O + [c]1cccc(C2CC2)c1 | 106.6 |
| C-H | O=P(O)(O)Oc1cccc(C2[CH]C2)c1 + [H] | 109.1 |
| C-H | O=P(O)(O)Oc1c[c]cc(C2CC2)c1 + [H] | 112.8 |
| C-H | O=P(O)(O)Oc1cc[c]c(C2CC2)c1 + [H] | 113.0 |
| C-C | O=P(O)(O)Oc1c[c]ccc1 + [CH]1CC1 | 113.0 |
| C-H | O=P(O)(O)Oc1[c]c(C2CC2)ccc1 + [H] | 114.6 |
| C-H | O=P(O)(O)Oc1[c]ccc(C2CC2)c1 + [H] | 115.3 |
| O-H | [O]P(=O)(O)Oc1cccc(C2CC2)c1 + [H] | 116.2 |
| O-P | O=[P](O)Oc1cccc(C2CC2)c1 + [OH] | 123.2 |

**CC1CNC(C(C)C)N(C(C)(C)C)C1**

| bond | radicals formed | enthalpy of homolysis (kcal/mol) |
| --- | --- | --- |
| C-N | CC1C[N]C(C(C)C)NC1 + C[C](C)C | 69.5 |
| C-C | C[C](C)N1CC(C)CNC1C(C)C + [CH3] | 77.7 |
| C-C | C[CH]C1NCC(C)CN1C(C)(C)C + [CH3] | 87.4 |
| C-H | CC1[CH]NC(C(C)C)N(C(C)(C)C)C1 + [H] | 91.7 |
| N-H | CC1C[N]C(C(C)C)N(C(C)(C)C)C1 + [H] | 94.8 |
| C-H | C[C](C)C1NCC(C)CN1C(C)(C)C + [H] | 95.8 |
| C-H | [CH2]C(C)(C)N1CC(C)CNC1C(C)C + [H] | 100.4 |
| C-H | [CH2]C1CNC(C(C)C)N(C(C)(C)C)C1 + [H] | 101.1 |
| C-H | [CH2]C(C)C1NCC(C)CN1C(C)(C)C + [H] | 101.4 |